Computed bonds broken and formed (gas phase, 298.15 K, bond dissociation enthalpies in kJ/mol, from a machine-learned potential, ±2 kJ/mol)

CC(=O)NCC(=O)OO + hydrogen ([H][H]) → peracetic acid (CC(=O)OO) + acetamide (CC(N)=O); broken C-N in CC(=O)NCC(=O)OO 378, H-H in hydrogen ([H][H]) 435; formed C-H in peracetic acid (CC(=O)OO) 414, N-H in acetamide (CC(N)=O) 467; ΔH 813 - 881 = -68 kJ/mol